# Electron affinities of radicals, computed (isolated molecules, 298.15 K, from a machine-learned potential, ±0.5 kcal/mol)

radical	anion	electron affinity (kcal/mol)
COC(=O)[C]1CCC(OC(F)(F)F)CC1	COC(=O)[C-]1CCC(OC(F)(F)F)CC1	42.0
C=C[C](CC(C)C=C)C(=O)O	C=C[C-](CC(C)C=C)C(=O)O	44.3
C=CCC([O])C[N+](=O)[O-]	C=CCC([O-])C[N+](=O)[O-]	66.1
CCCC([O])(C#N)C(=O)OC	CCCC([O-])(C#N)C(=O)OC	74.3
C=CC(C)CC(C=C)C([O])=O	C=CC(C)CC(C=C)C(=O)[O-]	83.1